Electron affinities of radicals, computed (isolated molecules, 298.15 K, ±1.8 kJ/mol)

radical            anion               electron affinity (kJ/mol)
[CH2]S(=O)C(C)C=O  [CH2-]S(=O)C(C)C=O  208
C[C](C=O)S(C)=O    C[C-](C=O)S(C)=O    256